Calculated conformers (isolated molecules, atoms numbered as in the SMILES, hydrogens last, from a machine-learned potential, ±0.4 kJ/mol)

O=C(N[C@@]12CCC[C@H]1CNC2)c1cccnc1F

{"conformer": "1", "shape": "O1-C2-N3-C4 0°; C2-N3-C4-C5 71°; O1-C2-C12-C13 0°", "delta_e_kj_per_mol": 0.00}
{"conformer": "2", "shape": "O1-C2-N3-C4 -5°; C2-N3-C4-C5 71°; O1-C2-C12-C13 1°", "delta_e_kj_per_mol": 3.50}
{"conformer": "3", "shape": "O1-C2-N3-C4 2°; C2-N3-C4-C5 -20°; O1-C2-C12-C13 3°", "delta_e_kj_per_mol": 14.45}

O=S(=O)(N[C@@H]1CCCCNC1)c1ccc2nn[nH]c2c1

{"conformer": "1", "shape": "O1-S2-N4-C5 -29°; S2-N4-C5-C6 -145°; O1-S2-C12-C13 14°", "delta_e_kj_per_mol": 0.00}
{"conformer": "2", "shape": "O1-S2-N4-C5 -30°; S2-N4-C5-C6 -152°; O1-S2-C12-C13 -180°", "delta_e_kj_per_mol": 0.33}
{"conformer": "3", "shape": "O1-S2-N4-C5 104°; S2-N4-C5-C6 -61°; O1-S2-C12-C13 32°", "delta_e_kj_per_mol": 5.64}
{"conformer": "4", "shape": "O1-S2-N4-C5 -175°; S2-N4-C5-C6 -126°; O1-S2-C12-C13 35°", "delta_e_kj_per_mol": 6.27}
{"conformer": "5", "shape": "O1-S2-N4-C5 -32°; S2-N4-C5-C6 -145°; O1-S2-C12-C13 -173°", "delta_e_kj_per_mol": 8.01}

CS(=O)(=O)c1ccc2ccc(C#N)nc2c1

{"conformer": "1", "shape": "C1-S2-C5-C6 -87°", "delta_e_kj_per_mol": 0.00}
{"conformer": "2", "shape": "C1-S2-C5-C6 0°", "delta_e_kj_per_mol": 19.05}

NC(=O)c1cc(CO)no1

{"conformer": "1", "shape": "H11-N1-C2-O3 1°; N1-C2-C4-C5 -180°; C5-C6-C7-O8 57°; C6-C7-O8-H16 64°", "delta_e_kj_per_mol": 0.00}
{"conformer": "2", "shape": "H11-N1-C2-O3 -1°; N1-C2-C4-C5 179°; C5-C6-C7-O8 -174°; C6-C7-O8-H16 -16°; hydrogen bond O8-H···N9 2.14 Å", "delta_e_kj_per_mol": 1.26}
{"conformer": "3", "shape": "H11-N1-C2-O3 179°; N1-C2-C4-C5 -179°; C5-C6-C7-O8 1°; C6-C7-O8-H16 180°", "delta_e_kj_per_mol": 5.42}
{"conformer": "4", "shape": "H11-N1-C2-O3 0°; N1-C2-C4-C5 -180°; C5-C6-C7-O8 62°; C6-C7-O8-H16 -70°", "delta_e_kj_per_mol": 6.06}
{"conformer": "5", "shape": "H11-N1-C2-O3 162°; N1-C2-C4-C5 -16°; C5-C6-C7-O8 59°; C6-C7-O8-H16 66°", "delta_e_kj_per_mol": 16.89}

CC(=O)NCSC(=O)CC(C)C

{"conformer": "1", "shape": "C1-C2-N4-C5 -171°; C2-N4-C5-S6 87°; N4-C5-S6-C7 66°; C5-S6-C7-O8 0°; S6-C7-C9-C10 -129°", "delta_e_kj_per_mol": 0.00}
{"conformer": "2", "shape": "C1-C2-N4-C5 174°; C2-N4-C5-S6 -85°; N4-C5-S6-C7 -67°; C5-S6-C7-O8 1°; S6-C7-C9-C10 -69°", "delta_e_kj_per_mol": 1.00}
{"conformer": "3", "shape": "C1-C2-N4-C5 -171°; C2-N4-C5-S6 84°; N4-C5-S6-C7 67°; C5-S6-C7-O8 1°; S6-C7-C9-C10 79°", "delta_e_kj_per_mol": 1.16}
{"conformer": "4", "shape": "C1-C2-N4-C5 172°; C2-N4-C5-S6 -85°; N4-C5-S6-C7 -66°; C5-S6-C7-O8 0°; S6-C7-C9-C10 -110°", "delta_e_kj_per_mol": 4.00}

CP(C)C[P@@H][S@](C)=O

{"conformer": "1", "shape": "C1-P2-C4-P5 -77°; P2-C4-P5-S6 -162°; C4-P5-S6-C7 161°", "delta_e_kj_per_mol": 0.00}
{"conformer": "2", "shape": "C1-P2-C4-P5 82°; P2-C4-P5-S6 -153°; C4-P5-S6-C7 163°", "delta_e_kj_per_mol": 0.57}
{"conformer": "3", "shape": "C1-P2-C4-P5 -79°; P2-C4-P5-S6 89°; C4-P5-S6-C7 155°", "delta_e_kj_per_mol": 1.75}
{"conformer": "4", "shape": "C1-P2-C4-P5 -51°; P2-C4-P5-S6 -164°; C4-P5-S6-C7 163°", "delta_e_kj_per_mol": 2.77}